## Reaction energies, calculated (gas phase, 298.15 K, ±0.5 kcal/mol)

reaction: type; heat of reaction (kcal/mol)
- CSC=CCO + hydrogen bromide (Br) ⇌ CSCC(Br)CO: addition of hydrogen bromide to the C=C bond; -18.9
- CSC=CCO + methane (C) ⇌ CC=CSC + methanol (CO): exchange of groups with methane; 4.9